## Calculated tautomers (isolated molecules, 298.15 K, machine-learned potential, ±0.02 eV)

| tautomer A | tautomer B | ΔH (A to B) (eV) | ΔG (A to B) (eV) |
| --- | --- | --- | --- |
| C=C(O)Oc1csc(Cl)n1 | CC(=O)Oc1csc(Cl)n1 | -1.074 | -1.102 |